**Effects of one substituent, calculated (gas phase, 298.15 K, ±2 kJ/mol)**

**Bond dissociation enthalpy**

| substituent | molecule | product | bond dissociation enthalpy (kJ/mol) |
| --- | --- | --- | --- |
| 2-furyl | CC(=O)CCNC(=O)Cc1ccco1 | CC(=O)CCN[C]=O + [CH2]c1ccco1 | 307.6 |
| cyclobutyl | CC(=O)CCNC(=O)CC1CCC1 | CC(=O)CCN[C]=O + [CH2]C1CCC1 | 367.9 |
| 2-hydroxyethyl | CC(=O)CCNC(=O)CCCO | CC(=O)CCN[C]=O + [CH2]CCO | 376.4 |
| methylthio | CSCC(=O)NCCC(C)=O | [CH2]SC + CC(=O)CCN[C]=O | 342.1 |
| H | CC(=O)CCNC(C)=O | CC(=O)CCN[C]=O + [CH3] | 370.8 |
| chloro | CC(=O)CCNC(=O)CCl | CC(=O)CCN[C]=O + [CH2]Cl | 358.4 |

| substituent | molecule | product | bond dissociation enthalpy (kJ/mol) |
| --- | --- | --- | --- |
| trimethylsilyl | C[Si](C)(C)CC(=O)OCB(O)O | C[Si](C)(C)C[C]=O + [O]CB(O)O | 407.8 |
| tert-butyl | CC(C)(C)CC(=O)OCB(O)O | CC(C)(C)C[C]=O + [O]CB(O)O | 401.3 |
| carbamoyl | NC(=O)CC(=O)OCB(O)O | NC(=O)C[C]=O + [O]CB(O)O | 420.5 |
| vinyl | C=CCC(=O)OCB(O)O | C=CC[C]=O + [O]CB(O)O | 407.3 |
| methoxymethyl | COCCC(=O)OCB(O)O | COCC[C]=O + [O]CB(O)O | 421.4 |
| H | CC(=O)OCB(O)O | C[C]=O + [O]CB(O)O | 406.2 |
| 4-aminophenyl | Nc1ccc(CC(=O)OCB(O)O)cc1 | Nc1ccc(C[C]=O)cc1 + [O]CB(O)O | 411.0 |

**Deprotonation enthalpy**

| substituent | molecule | product | deprotonation enthalpy (kJ/mol) |
| --- | --- | --- | --- |
| carboxy | N#Cc1ccc(CC(C=O)C(=O)O)cc1 | N#Cc1ccc(C[C-](C=O)C(=O)O)cc1 | 1327.6 |
| cyclopropyl | N#Cc1ccc(CC(C=O)C2CC2)cc1 | N#Cc1ccc(C[C-](C=O)C2CC2)cc1 | 1455.5 |
| chloro | N#Cc1ccc(CC(Cl)C=O)cc1 | N#Cc1ccc(C[C-](Cl)C=O)cc1 | 1427.1 |
| isopropenyl | C=C(C)C(C=O)Cc1ccc(C#N)cc1 | C=C(C)[C-](C=O)Cc1ccc(C#N)cc1 | 1428.6 |
| H | N#Cc1ccc(CCC=O)cc1 | N#Cc1ccc(C[CH-]C=O)cc1 | 1463.2 |
| methyl | CC(C=O)Cc1ccc(C#N)cc1 | C[C-](C=O)Cc1ccc(C#N)cc1 | 1463.0 |
| 2-thienyl | N#Cc1ccc(CC(C=O)c2cccs2)cc1 | N#Cc1ccc(C[C-](C=O)c2cccs2)cc1 | 1397.8 |